## Electron affinities of radicals, calculated (gas phase, 298.15 K, machine-learned potential, ±3 kJ/mol)

radical                                     anion                                        electron affinity (kJ/mol)
CNc1nccn1C(=O)Oc1nc(N[NH])cn1C=NO           CNc1nccn1C(=O)Oc1nc(N[NH-])cn1C=NO           74.8
CNc1nccn1C(=O)Oc1nc([N]N)cn1C=NO            CNc1nccn1C(=O)Oc1nc([N-]N)cn1C=NO            135.2
CNC1=NC=C[N]1                               CNc1ncc[n-]1                                 176.0
C[N]c1ncco1                                 C[N-]c1ncco1                                 179.3
C[N]c1ncccn1                                C[N-]c1ncccn1                                220.4
C[N]c1ncc(OC(F)(F)F)cc1OC                   C[N-]c1ncc(OC(F)(F)F)cc1OC                   220.4
C[N]c1ncn(C=O)n1                            C[N-]c1ncn(C=O)n1                            223.1
C[N]c1nccn1C(=O)Oc1nc(NN)cn1C=NO            C[N-]c1nccn1C(=O)Oc1nc(NN)cn1C=NO            228.4
CNc1nccn1C(=O)Oc1nc(NN)cn1C=N[O]            CNc1nccn1C(=O)Oc1nc(NN)cn1C=N[O-]            243.2
C[N]c1nccnc1C(=O)O                          C[N-]c1nccnc1C(=O)O                          324.4
C[N]c1ncc(S(=O)(=O)NC(OC(=O)O)c2ocnc2Cl)o1  C[N-]c1ncc(S(=O)(=O)NC(OC(=O)O)c2ocnc2Cl)o1  327.2
CNc1nccnc1C([O])=O                          CNc1nccnc1C(=O)[O-]                          375.6
CNc1ncc(S(=O)(=O)[N]C(OC(=O)O)c2ocnc2Cl)o1  CNc1ncc(S(=O)(=O)[N-]C(OC(=O)O)c2ocnc2Cl)o1  394.4
CNc1ncc(S(=O)(=O)NC(OC([O])=O)c2ocnc2Cl)o1  CNc1ncc(S(=O)(=O)NC(OC(=O)[O-])c2ocnc2Cl)o1  473.3